## Vibrations of C/N=C(/C)C(F)(F)F, C4H6F3N, calculated (isolated molecules, harmonic)

Harmonic vibrations (cm^-1): 33, 122, 200, 216, 244, 282, 306, 363, 480, 502, 554, 625, 648, 770, 939, 1047, 1095, 1126, 1132, 1185, 1193, 1229, 1346, 1417, 1448, 1486, 1489, 1498, 1520, 1740, 3051, 3052, 3119, 3122, 3139, 3170
Zero-point energy: 64.2 kcal/mol
Entropy at 298.15 K (vibrations below 60 cm^-1 counted as 60): 374.6 J/(mol K)
Rotational constants (GHz): 2.585, 2.009, 1.434